Computed geometry and vibrations (gas phase, Å, at the energy minimum)

N[C@@H]1NC(=O)[C@H]1C(F)(F)F, C4H5F3N2O

Harmonic vibrations (cm^-1): 59, 89, 121, 162, 257, 306, 332, 385, 420, 484, 526, 546, 580, 624, 728, 749, 813, 899, 918, 942, 1038, 1131, 1156, 1158, 1208, 1223, 1263, 1283, 1294, 1386, 1400, 1460, 1671, 1874, 3105, 3132, 3521, 3615, 3615
Zero-point energy: 65.0 kcal/mol
Entropy at 298.15 K (vibrations below 60 cm^-1 counted as 60): 396.7 J/(mol K)
Rotational constants (GHz): 1.781, 1.239, 0.881

15
C4H5F3N2O
F -1.99 1.20 1.18
H -0.22 -0.73 1.43
H 1.77 -0.32 -1.79
F -0.24 1.71 2.33
F -0.39 2.33 0.27
C -0.65 1.33 1.13
C 1.48 0.17 0.29
N -0.92 -1.65 -0.92
H -1.08 -1.88 -1.89
N 1.20 -0.32 -0.96
H -0.80 0.36 -1.35
H -0.39 -2.40 -0.50
C -0.01 0.05 0.70
O 2.48 0.54 0.82
C -0.27 -0.39 -0.76

O=C(O)Cc1ccc(-c2ccncc2)[nH]1, C11H10N2O2

Harmonic vibrations (cm^-1): 23, 36, 54, 84, 102, 160, 233, 278, 311, 340, 383, 399, 457, 521, 530, 605, 627, 640, 674, 677, 690, 693, 748, 779, 795, 831, 859, 871, 904, 953, 963, 976, 1002, 1006, 1018, 1062, 1090, 1092, 1113, 1159, 1230, 1239, 1245, 1250, 1288, 1310, 1343, 1353, 1411, 1431, 1461, 1467, 1484, 1512, 1556, 1598, 1626, 1654, 1802, 3021, 3132, 3170, 3173, 3191, 3203, 3245, 3260, 3630, 3760
Zero-point energy: 122.6 kcal/mol
Entropy at 298.15 K (vibrations below 60 cm^-1 counted as 60): 470.3 J/(mol K)
Rotational constants (GHz): 1.432, 0.297, 0.252

25
C11H10N2O2
H -0.01 0.50 -5.10
H -1.08 1.50 4.97
C -0.09 -0.57 -0.61
N 0.11 -0.17 0.69
C -0.34 -0.93 3.04
C 1.57 2.04 -2.73
H -1.42 -2.99 1.20
C -0.42 -1.08 1.55
C 0.34 0.22 -1.74
O -0.08 1.47 2.94
H 0.64 -1.26 3.41
C 1.21 1.31 -1.61
H -0.78 -0.89 -3.22
H 2.24 2.89 -2.63
H -1.01 -2.40 -1.40
C -0.95 -2.11 0.81
H -1.08 -1.55 3.52
H 0.41 0.74 0.99
H 1.61 1.60 -0.65
C -0.73 -1.79 -0.56
O -1.08 0.56 4.72
C 0.33 0.71 -4.10
C -0.10 -0.07 -3.04
C -0.48 0.50 3.52
N 1.15 1.76 -3.97

C#C/C=C\S[C@@H](C=C)c1ccc(C(F)(F)F)cc1, C14H11F3S

Harmonic vibrations (cm^-1): 8, 20, 31, 41, 51, 74, 90, 117, 138, 177, 198, 244, 268, 272, 305, 349, 363, 406, 413, 418, 447, 511, 522, 585, 604, 609, 615, 641, 648, 663, 691, 704, 750, 767, 791, 810, 848, 854, 878, 931, 941, 964, 978, 982, 992, 1012, 1037, 1091, 1124, 1148, 1179, 1195, 1205, 1207, 1209, 1242, 1288, 1320, 1339, 1358, 1358, 1373, 1446, 1462, 1557, 1606, 1630, 1668, 1682, 2154, 3070, 3143, 3166, 3180, 3185, 3187, 3197, 3212, 3212, 3240, 3463
Zero-point energy: 131.3 kcal/mol
Entropy at 298.15 K (vibrations below 60 cm^-1 counted as 60): 574.0 J/(mol K)
Rotational constants (GHz): 0.770, 0.152, 0.137

29
C14H11F3S
F 3.19 1.91 -4.02
C 1.95 1.04 -1.70
C -1.00 0.09 0.50
H -1.59 -0.44 -2.09
H -2.17 -0.66 2.78
C 1.46 0.72 -2.97
C 1.16 0.83 -0.58
F 1.62 1.15 -5.27
C -0.60 -0.02 -1.98
C 0.19 0.19 -3.11
H 1.98 -4.07 4.36
C 2.33 0.90 -4.17
C -1.27 -1.25 2.87
C 1.09 -3.50 4.24
H -0.50 1.96 1.53
H -1.92 -0.41 0.18
H -0.19 -0.06 -4.09
S -0.09 -1.05 1.60
C 0.08 -2.84 4.10
H -3.43 1.19 1.07
H -1.87 -2.13 4.67
H 2.94 1.46 -1.60
C -0.13 0.30 -0.71
C -1.34 1.37 1.19
F 3.06 -0.20 -4.42
C -2.59 1.78 1.40
H 1.54 1.08 0.40
C -1.09 -2.07 3.92
H -2.79 2.71 1.91